# Isomers of C8H12BClN4O3, computed (gas phase, 298.15 K, from a machine-learned potential, ±1.1 kJ/mol)

isomer                                      enthalpy above the lowest of these (kJ/mol)
O=C(c1c[nH]nn1)[C@@H](B(O)O)N1CCC[C@H]1Cl   0.0
O=C(c1c[nH]nn1)[C@@H](B(O)O)N1CCC[C@@H]1Cl  10.4